Reaction energies, computed (isolated molecules, 298.15 K, ±0.5 to 1.2 kcal/mol)

reaction,type,heat of reaction (kcal/mol),Gibbs energy of reaction (kcal/mol)
CC(=O)NCOC(=O)CC1CO1 + C = CC(=O)NCOC(C)=O + CC1CO1,exchange of groups with methane,1.0,-1.8
CC(=O)NCOC(=O)CC1CO1 + ClCl = CC(=O)NC(Cl)OC(=O)CC1CO1 + Cl,chlorination of a saturated carbon,-27.2,-26.5
CC(=O)NCOC(=O)CC1CO1 + O = CC(=O)NCO + O=C(O)CC1CO1,hydrolysis of the C(=O)-O bond,2.6,0.7
CC(=O)NCOC(=O)CC1CO1 + O = CC(=O)O + NCOC(=O)CC1CO1,hydrolysis of the C(=O)-N bond,4.1,2.1
Clc1ccc(-c2cccs2)cc1 + ClCl = Clc1ccc(-c2cccs2)cc1Cl + Cl,chlorination of the aromatic ring,-27.2,-26.5
Clc1ccc(-c2cccs2)cc1 + ClCl = Clc1ccc(-c2cccs2)c(Cl)c1 + Cl,chlorination of the aromatic ring,-26.9,-26.3
Clc1ccc(-c2cccs2)cc1 + O[N+](=O)[O-] = O=[N+]([O-])c1cc(-c2cccs2)ccc1Cl + O,nitration of the aromatic ring with nitric acid,-23.5,-22.0
Clc1ccc(-c2cccs2)cc1 + O[N+](=O)[O-] = O=[N+]([O-])c1cc(Cl)ccc1-c1cccs1 + O,nitration of the aromatic ring with nitric acid,-24.0,-22.7
CC(C)C1CCNO1 + ClCl = CC(CCl)C1CCNO1 + Cl,chlorination of a saturated carbon,-28.4,-27.9
CC(C)C1CCNO1 + C = CC1CCNO1 + CCC,exchange of groups with methane,3.8,1.9
CC(C)C1CCNO1 + ClCl = CC(C)C1CC(Cl)NO1 + Cl,chlorination of a saturated carbon,-32.2,-31.5
CSc1ccc([N+](=O)[O-])cc1 + ClCl = CSc1ccc([N+](=O)[O-])c(Cl)c1 + Cl,chlorination of the aromatic ring,-22.1,-21.5
CSc1ccc([N+](=O)[O-])cc1 + ClCl = O=[N+]([O-])c1ccc(SCCl)cc1 + Cl,chlorination of a saturated carbon,-24.7,-24.2
CSc1ccc([N+](=O)[O-])cc1 + O[N+](=O)[O-] = CSc1ccc([N+](=O)[O-])c([N+](=O)[O-])c1 + O,nitration of the aromatic ring with nitric acid,-19.0,-17.4
CSc1ccc([N+](=O)[O-])cc1 + 3 [H][H] = CSc1ccc(N)cc1 + 2 O,reduction of the nitro group with hydrogen,-108.2,-105.4
CC(=O)Nc1ccc2nc(S(C)(=O)=O)[nH]c2c1 + ClCl = CS(=O)(=O)c1nc2ccc(NC(=O)CCl)cc2[nH]1 + Cl,chlorination of a saturated carbon,-26.9,-25.5
CC(=O)Nc1ccc2nc(S(C)(=O)=O)[nH]c2c1 + ClCl = CC(=O)Nc1ccc2nc(S(=O)(=O)CCl)[nH]c2c1 + Cl,chlorination of a saturated carbon,-22.8,-21.9
CC(=O)Nc1ccc2nc(S(C)(=O)=O)[nH]c2c1 + C = CC + CS(=O)(=O)c1nc2ccc(NC=O)cc2[nH]1,exchange of groups with methane,8.8,8.6
CC(=O)Nc1ccc2nc(S(C)(=O)=O)[nH]c2c1 + ClCl = CC(=O)Nc1cc2[nH]c(S(C)(=O)=O)nc2cc1Cl + Cl,chlorination of the aromatic ring,-29.3,-28.6
CSc1ccc2c(S(C)(=O)=O)c[nH]c2c1 + OO = CS(=O)c1ccc2c(S(C)(=O)=O)c[nH]c2c1 + O,oxidation of the sulfur atom with hydrogen peroxide,-52.2,-50.4
CSc1ccc2c(S(C)(=O)=O)c[nH]c2c1 + ClCl = CSc1cc2[nH]cc(S(C)(=O)=O)c2cc1Cl + Cl,chlorination of the aromatic ring,-27.7,-26.9
CSc1ccc2c(S(C)(=O)=O)c[nH]c2c1 + ClCl = CSc1ccc2c(S(=O)(=O)CCl)c[nH]c2c1 + Cl,chlorination of a saturated carbon,-23.8,-22.9
CSc1ccc2c(S(C)(=O)=O)c[nH]c2c1 + ClCl = CS(=O)(=O)c1c[nH]c2cc(SCCl)ccc12 + Cl,chlorination of a saturated carbon,-27.6,-26.4
CC(C)(C)c1c(C(=O)Oc2nnco2)n[nH]c1C(F)(F)F + O = CC(C)(C)c1c(C(=O)O)n[nH]c1C(F)(F)F + Oc1nnco1,hydrolysis of the C(=O)-O bond,-8.6,-9.9
CC(C)(C)c1c(C(=O)Oc2nnco2)n[nH]c1C(F)(F)F + ClCl = CC(C)(C)c1c(C(=O)Oc2nnc(Cl)o2)n[nH]c1C(F)(F)F + Cl,chlorination of the aromatic ring,-24.4,-23.5
CC(C)(C)c1c(C(=O)Oc2nnco2)n[nH]c1C(F)(F)F + O[N+](=O)[O-] = CC(C)(C)c1c(C(=O)Oc2nnc([N+](=O)[O-])o2)n[nH]c1C(F)(F)F + O,nitration of the aromatic ring with nitric acid,-15.7,-13.9
CC(C)(C)c1c(C(=O)Oc2nnco2)n[nH]c1C(F)(F)F + ClCl = CC(C)(CCl)c1c(C(=O)Oc2nnco2)n[nH]c1C(F)(F)F + Cl,chlorination of a saturated carbon,-29.0,-28.1
N=C(CC(N)=O)C(N)=O + C = CC(=N)CC(N)=O + NC=O,exchange of groups with methane,9.6,6.5
N=C(CC(N)=O)C(N)=O + C = CC(N)=O + N=CCC(N)=O,exchange of groups with methane,9.4,5.4
N=C(CC(N)=O)C(N)=O + [H][H] = NC(=O)CC(N)C(N)=O,hydrogenation of the C=N bond,-22.9,-13.9
N=C(CC(N)=O)C(N)=O + O = N + N=C(CC(N)=O)C(=O)O,hydrolysis of the C(=O)-N bond,4.6,4.8
CSCC(=O)Nc1cccc(S)c1 + O[N+](=O)[O-] = CSCC(=O)Nc1cc(S)ccc1[N+](=O)[O-] + O,nitration of the aromatic ring with nitric acid,-29.6,-27.6
CSCC(=O)Nc1cccc(S)c1 + ClCl = CSC(Cl)C(=O)Nc1cccc(S)c1 + Cl,chlorination of a saturated carbon,-24.9,-24.1
CSCC(=O)Nc1cccc(S)c1 + O = CSCC(=O)O + Nc1cccc(S)c1,hydrolysis of the C(=O)-N bond,5.2,2.8
CSCC(=O)Nc1cccc(S)c1 + C = CC(=O)Nc1cccc(S)c1 + CSC,exchange of groups with methane,5.0,2.0
CC(=O)C(C)=CC(N)=O + NO = CC(=CC(N)=O)C(C)=NO + O,oxime formation,-10.9,-8.8
CC(=O)C(C)=CC(N)=O + CN = CN=C(C)C(C)=CC(N)=O + O,imine formation with methylamine,-0.4,1.3
CC(=O)C(C)=CC(N)=O + Br = CC(=O)C(C)(Br)CC(N)=O,addition of hydrogen bromide to the C=C bond,-17.1,-4.9
CC(=O)C(C)=CC(N)=O + C#N = CC(=CC(N)=O)C(C)(O)C#N,addition of hydrogen cyanide to the carbonyl group,-10.8,2.4
CCCSCC=O + ClCl = CCC(Cl)SCC=O + Cl,chlorination of a saturated carbon,-29.2,-28.3
CCCSCC=O + [H][H] = CCCSCCO,hydrogenation of the C=O bond,-17.5,-8.8
CCCSCC=O + C#N = CCCSCC(O)C#N,addition of hydrogen cyanide to the carbonyl group,-13.8,-1.8
CCCSCC=O + CO = CCCSCC(O)OC,addition of methanol to the carbonyl group,-12.8,0.5
CC1(C)CSC2NCC21 + ClCl = CC1(C)C(Cl)SC2NCC21 + Cl,chlorination of a saturated carbon,-27.8,-27.2
CC1(C)CSC2NCC21 + OO = CC1(C)CS(=O)C2NCC21 + O,oxidation of the sulfur atom with hydrogen peroxide,-48.8,-47.4
CC1(C)CSC2NCC21 + ClCl = CC1(C)CSC2NCC21Cl + Cl,chlorination of a saturated carbon,-30.1,-29.4